**Computed bond lengths and angles (isolated molecules, atoms numbered as in the SMILES, hydrogens last)**

C[Si](C)(C)[C@H]1CCCCC[C@@H]2CCC[C@H]21

bond: length (Å)
C1-Si2: 1.873
Si2-C3: 1.873
Si2-C4: 1.872
Si2-C5: 1.884
C5-C6: 1.543
C6-C7: 1.532
C7-C8: 1.530
C8-C9: 1.533
C9-C10: 1.535
C10-C11: 1.524
C11-C12: 1.529
C12-C13: 1.542
C13-C14: 1.546
C14-C15: 1.533
C15-C5: 1.537
C15-C11: 1.537
C1-H16: 1.091
C1-H17: 1.089
C1-H18: 1.092
C3-H19: 1.092
C3-H20: 1.091
C3-H21: 1.091
C4-H22: 1.092
C4-H23: 1.091
C4-H24: 1.091
C5-H25: 1.097
C6-H26: 1.091
C6-H27: 1.094
C7-H28: 1.094
C7-H29: 1.093
C8-H30: 1.093
C8-H31: 1.092
C9-H32: 1.095
C9-H33: 1.092
C10-H34: 1.096
C10-H35: 1.093
C11-H36: 1.096
C12-H37: 1.093
C12-H38: 1.090
C13-H39: 1.089
C13-H40: 1.089
C14-H41: 1.093
C14-H42: 1.090
C15-H43: 1.098

angle: value (degrees)
C1-Si2-C3: 108.0
C1-Si2-C4: 109.9
C1-Si2-C5: 113.2
C3-Si2-C4: 109.0
C3-Si2-C5: 106.7
C4-Si2-C5: 109.8
Si2-C5-C6: 112.0
Si2-C5-C15: 115.4
C6-C5-C15: 113.6
C5-C6-C7: 113.6
C6-C7-C8: 117.2
C7-C8-C9: 117.4
C8-C9-C10: 117.1
C9-C10-C11: 116.5

C[Si](C)(C)[C@H]1CCCCC[C@@H]2CCC[C@@H]21

bond: length (Å)
C1-Si2: 1.875
Si2-C3: 1.875
Si2-C4: 1.873
Si2-C5: 1.904
C5-C6: 1.538
C6-C7: 1.535
C7-C8: 1.535
C8-C9: 1.528
C9-C10: 1.528
C10-C11: 1.537
C11-C12: 1.530
C12-C13: 1.532
C13-C14: 1.543
C14-C15: 1.547
C15-C5: 1.534
C15-C11: 1.547
C1-H16: 1.088
C1-H17: 1.092
C1-H18: 1.092
C3-H19: 1.092
C3-H20: 1.090
C3-H21: 1.092
C4-H22: 1.091
C4-H23: 1.092
C4-H24: 1.092
C5-H25: 1.098
C6-H26: 1.096
C6-H27: 1.092
C7-H28: 1.092
C7-H29: 1.089
C8-H30: 1.092
C8-H31: 1.094
C9-H32: 1.093
C9-H33: 1.095
C10-H34: 1.094
C10-H35: 1.093
C11-H36: 1.089
C12-H37: 1.092
C12-H38: 1.090
C13-H39: 1.090
C13-H40: 1.089
C14-H41: 1.091
C14-H42: 1.090
C15-H43: 1.097

angle: value (degrees)
C1-Si2-C3: 106.0
C1-Si2-C4: 109.6
C1-Si2-C5: 113.0
C3-Si2-C4: 108.1
C3-Si2-C5: 110.1
C4-Si2-C5: 109.7
Si2-C5-C6: 107.9
Si2-C5-C15: 111.9
C6-C5-C15: 114.8
C5-C6-C7: 118.7
C6-C7-C8: 115.0
C7-C8-C9: 115.2
C8-C9-C10: 117.4
C9-C10-C11: 115.0

O=C(Nc1cccc2cnccc12)c1cnc2ccnnc2n1

bond: length (Å)
O1=C2: 1.219
C2-N3: 1.353
N3-C4: 1.400
C4:C5: 1.378
C5:C6: 1.411
C6:C7: 1.368
C7:C8: 1.414
C8:C9: 1.418
C9:N10: 1.311
N10:C11: 1.358
C11:C12: 1.371
C12:C13: 1.416
C2-C14: 1.508
C14:C15: 1.430
C15:N16: 1.306
N16:C17: 1.367
C17:C18: 1.400
C18:C19: 1.371
C19:N20: 1.361
N20:N21: 1.300
N21:C22: 1.359
C22:N23: 1.360
C13:C4: 1.429
N23:C14: 1.306
C13:C8: 1.413
C22:C17: 1.406
N3-H24: 1.009
C5-H25: 1.077
C6-H26: 1.080
C7-H27: 1.081
C9-H28: 1.085
C11-H29: 1.081
C12-H30: 1.082
C15-H31: 1.081
C18-H32: 1.080
C19-H33: 1.080

angle: value (degrees)
O1-C2-N3: 127.3
O1-C2-C14: 120.3
N3-C2-C14: 112.4
C2-N3-C4: 128.5
N3-C4-C5: 122.7
N3-C4-C13: 117.1
C5-C4-C13: 120.1
C4-C5-C6: 120.3
C5-C6-C7: 121.1
C6-C7-C8: 119.5
C7-C8-C9: 121.4
C7-C8-C13: 120.6
C9-C8-C13: 118.0
C8-C9-N10: 124.8

C=C(C)[C@H]1CCCC1=O

bond: length (Å)
C1=C2: 1.334
C2-C3: 1.500
C2-C4: 1.500
C4-C5: 1.534
C5-C6: 1.533
C6-C7: 1.527
C7-C8: 1.521
C8=O9: 1.205
C8-C4: 1.533
C1-H10: 1.081
C1-H11: 1.081
C3-H12: 1.087
C3-H13: 1.091
C3-H14: 1.091
C4-H15: 1.097
C5-H16: 1.092
C5-H17: 1.088
C6-H18: 1.091
C6-H19: 1.088
C7-H20: 1.087
C7-H21: 1.093

angle: value (degrees)
C1-C2-C3: 122.0
C1-C2-C4: 120.8
C3-C2-C4: 117.1
C2-C4-C5: 117.2
C2-C4-C8: 114.3
C5-C4-C8: 103.0
C4-C5-C6: 103.6
C5-C6-C7: 103.5
C6-C7-C8: 104.7
C7-C8-O9: 125.7
C7-C8-C4: 108.7
O9-C8-C4: 125.5

COC(=O)/C=C/[C@H](O)C1CC1

bond: length (Å)
C1-O2: 1.430
O2-C3: 1.345
C3=O4: 1.207
C3-C5: 1.477
C5=C6: 1.332
C6-C7: 1.492
C7-O8: 1.417
C7-C9: 1.506
C9-C10: 1.498
C10-C11: 1.504
C11-C9: 1.505
C1-H12: 1.084
C1-H13: 1.087
C1-H14: 1.087
C5-H15: 1.079
C6-H16: 1.084
C7-H17: 1.100
O8-H18: 0.959
C9-H19: 1.082
C10-H20: 1.080
C10-H21: 1.078
C11-H22: 1.079
C11-H23: 1.081

angle: value (degrees)
C1-O2-C3: 114.3
O2-C3-O4: 123.2
O2-C3-C5: 110.8
O4-C3-C5: 126.0
C3-C5-C6: 119.6
C5-C6-C7: 124.8
C6-C7-O8: 109.0
C6-C7-C9: 111.0
O8-C7-C9: 111.6
C7-C9-C10: 119.1
C7-C9-C11: 118.4
C10-C9-C11: 60.1
C9-C10-C11: 60.2
C10-C11-C9: 59.7